## Computed tautomeric equilibria (isolated molecules, 298.15 K, ±1.5 to 4 kJ/mol)

tautomer A	tautomer B	ΔH (A to B) (kJ/mol)	ΔG (A to B) (kJ/mol)
CC(=O)ON=CC#N	C=C(O)ON=CC#N	94.9	98.1
O=C1CC(C(F)(F)F)CN1O	OC1=CC(C(F)(F)F)CN1O	86.5	87.1
CN(CCN)C(=O)CC(F)(F)F	CN(CCN)C(O)=CC(F)(F)F	73.3	74.8
Cc1ncc(C(=O)O)cn1	C=c1ncc(=C(O)O)cn1	182.2	184.4
Cc1ncc(C(=O)O)cn1	C=C1N=CC(C(=O)O)=CN1	82.9	85.9
Cc1ncc(C(=O)O)cn1	C=C1N=CC(C(=O)O)C=N1	137.5	140.2
COC(=S)CCC#N	COC(S)=CCC#N	60.8	57.7
COC(=O)CC(=O)OC(=O)C[SiH3]	COC(=O)CC(=O)OC(O)=C[SiH3]	70.1	69.0
COC(=O)CC(=O)OC(=O)C[SiH3]	COC(O)=CC(=O)OC(=O)C[SiH3]	39.9	43.2
COC(=O)CC(=O)OC(=O)C[SiH3]	COC(O)=CC(=O)OC(O)=C[SiH3]	103.3	106.3
COC(=O)CC(=O)OC(=O)C[SiH3]	COC(=O)C=C(O)OC(O)=C[SiH3]	112.6	113.1
CC(=O)OCC(C)(C)C(C)C	C=C(O)OCC(C)(C)C(C)C	106.5	109.3
CSC1c2c(ncn2C=C(O)C#Cc2conn2)CCC1F	CSC1c2c(ncn2CC(=O)C#Cc2conn2)CCC1F	-38.9	-38.6